## Bonds broken and formed, calculated (isolated molecules, 298.15 K, bond dissociation enthalpies in kcal/mol, ±0.6 kcal/mol)

N#CN1CCN(F)CC1 + hydrogen bromide (Br) -> FN1CCN(Br)CC1 + hydrogen cyanide (C#N): ΔH 22.7 kcal/mol
  broken: N-C in N#CN1CCN(F)CC1 109.2, Br-H in hydrogen bromide (Br) 87.2
  formed: N-Br in FN1CCN(Br)CC1 47.4, C-H in hydrogen cyanide (C#N) 126.3

NC(=O)c1ccc2nc(C(=O)O)[nH]c2c1 + hydrogen fluoride (F) -> O=C(O)F + NC(=O)c1ccc2nc[nH]c2c1: ΔH 9.4 kcal/mol
  broken: C-C in NC(=O)c1ccc2nc(C(=O)O)[nH]c2c1 110.7, F-H in hydrogen fluoride (F) 136.3
  formed: C-F in O=C(O)F 121.6, C-H in NC(=O)c1ccc2nc[nH]c2c1 116.0

C=CCc1cc(Cc2ccccc2)[nH]n1 + hydrogen chloride (Cl) -> C=CCc1cc(Cc2cccc(Cl)c2)[nH]n1 + hydrogen ([H][H]): ΔH 14.9 kcal/mol
  broken: C-H in C=CCc1cc(Cc2ccccc2)[nH]n1 112.7, Cl-H in hydrogen chloride (Cl) 103.0
  formed: C-Cl in C=CCc1cc(Cc2cccc(Cl)c2)[nH]n1 96.7, H-H in hydrogen ([H][H]) 104.1